**Bonds broken and formed, computed (gas phase, 298.15 K, bond dissociation enthalpies in kJ/mol, ±2 kJ/mol)**

NCc1cc(N)oc1O + Br → Nc1cc(Br)c(O)o1 + CN; broken C-C in NCc1cc(N)oc1O 438, Br-H in Br 365; formed C-Br in Nc1cc(Br)c(O)o1 357, C-H in CN 388; ΔH 803 - 745 = 58 kJ/mol

N#Cc1cnccc1C(F)(F)F + S → N#Cc1cnccc1S + FC(F)F; broken C-C in N#Cc1cnccc1C(F)(F)F 446, S-H in S 380; formed C-S in N#Cc1cnccc1S 379, C-H in FC(F)F 446; ΔH 826 - 825 = 1 kJ/mol

CC(=O)CC=CC(N)=O + S → CC(=O)S + CC=CC(N)=O; broken C-C in CC(=O)CC=CC(N)=O 280, S-H in S 380; formed C-S in CC(=O)S 310, C-H in CC=CC(N)=O 359; ΔH 660 - 669 = -9 kJ/mol

CC(=O)CC(=O)NCCN + S → NCCNC(=O)CS + CC=O; broken C-C in CC(=O)CC(=O)NCCN 336, S-H in S 380; formed C-S in NCCNC(=O)CS 295, C-H in CC=O 373; ΔH 716 - 668 = 48 kJ/mol